Computed positions (Å) and forces (eV/Å, ±0.009), a distorted molecule. Atoms in the order of the SMILES, hydrogens last

Cc1ccc([C@@H]2C(=O)N[C@@H]2C#N)cc1

Energy above the relaxed shape: 3.12 eV

{"atoms": ["C", "C", "C", "C", "C", "C", "C", "O", "N", "C", "C", "N", "C", "C", "H", "H", "H", "H", "H", "H", "H", "H", "H", "H"],
 "positions": [[-1.02, 3.74, 0.05], [-0.51, 2.34, -0.11], [-1.39, 1.27, -0.31], [-0.91, -0.03, -0.45], [0.45, -0.29, -0.38], [0.98, -1.69, -0.47], [0.1, -2.75, -1.16], [-0.37, -2.89, -2.25], [0.05, -3.51, -0.02], [0.85, -2.62, 0.8], [0.26, -2.13, 1.76], [-0.41, -1.61, 2.86], [1.33, 0.77, -0.18], [0.86, 2.07, -0.05], [-0.77, 4.13, 1.03], [-0.57, 4.4, -0.69], [-2.1, 3.78, -0.07], [-2.45, 1.46, -0.37], [-1.61, -0.84, -0.62], [2.0, -1.71, -0.85], [-0.39, -4.4, 0.19], [1.8, -3.04, 1.14], [2.4, 0.58, -0.14], [1.55, 2.88, 0.1]],
 "forces": [[-0.02, 0.02, -0.02], [0.03, -0.03, 0.0], [0.02, -0.01, -0.01], [-0.02, 0.01, 0.02], [0.03, -0.01, 0.01], [0.14, 0.27, -0.76], [0.01, -0.07, -0.01], [0.02, 0.03, 0.06], [-0.11, -0.42, -0.77], [5.96, -4.92, -8.95], [-12.29, 9.9, 20.32], [5.84, -4.58, -9.69], [0.0, -0.02, -0.01], [-0.03, 0.01, 0.0], [0.0, 0.0, 0.01], [0.0, 0.0, 0.0], [0.01, 0.0, 0.0], [-0.01, 0.0, 0.0], [-0.01, 0.0, 0.01], [0.02, -0.01, 0.02], [-0.02, 0.0, 0.07], [0.41, -0.16, -0.31], [0.01, 0.0, 0.01], [0.01, 0.0, 0.0]]}

Bond to hydrogen, length, relaxed length, force on H away from its neighbour:
C1–H15 1.08 1.08 0.01
C1–H16 1.09 1.09 0.00
C1–H17 1.09 1.09 -0.01
C3–H18 1.08 1.08 0.01
C4–H19 1.08 1.08 0.00
C6–H20 1.09 1.09 0.01
N9–H21 1.01 1.01 0.02
C10–H22 1.09 1.09 0.32
C13–H23 1.09 1.09 0.01
C14–H24 1.07 1.07 0.01